Calculated conformers (gas phase, atoms numbered as in the SMILES, hydrogens last, from a machine-learned potential, ±0.004 eV)

CC(=O)N[C@@H]1CCC=C[C@@H]1Cl:

conformer: shape | relative energy (eV)
1: C1-C2-N4-C5 174°; C2-N4-C5-C6 -81° | 0.000
2: C1-C2-N4-C5 -174°; C2-N4-C5-C6 -76° | 0.081
3: C1-C2-N4-C5 -14°; C2-N4-C5-C6 -84° | 0.170
4: C1-C2-N4-C5 14°; C2-N4-C5-C6 -137° | 0.224

CC(=O)N[C@@H]1CCC=C[C@H]1Cl:

1: C1-C2-N4-C5 -170°; C2-N4-C5-C6 -77° | 0.000
2: C1-C2-N4-C5 172°; C2-N4-C5-C6 65° | 0.004
3: C1-C2-N4-C5 -176°; C2-N4-C5-C6 -161° | 0.005
4: C1-C2-N4-C5 13°; C2-N4-C5-C6 -153° | 0.107
5: C1-C2-N4-C5 6°; C2-N4-C5-C6 -130° | 0.122

CC(=O)N[C@@H]1CCC=C[C@@H]1F:

1: C1-C2-N4-C5 174°; C2-N4-C5-C6 -81° | 0.000
2: C1-C2-N4-C5 178°; C2-N4-C5-C6 -85° | 0.000
3: C1-C2-N4-C5 -170°; C2-N4-C5-C6 -76° | 0.063
4: C1-C2-N4-C5 -171°; C2-N4-C5-C6 -76° | 0.072
5: C1-C2-N4-C5 -10°; C2-N4-C5-C6 -86° | 0.163

CC(=O)N[C@@H]1CCC=C[C@@H]1c1ccc(Cl)cc1:

1: C1-C2-N4-C5 -174°; C2-N4-C5-C6 -166°; C9-C10-C11-C12 -38° | 0.000
2: C1-C2-N4-C5 177°; C2-N4-C5-C6 -85°; C9-C10-C11-C12 143° | 0.030
3: C1-C2-N4-C5 -178°; C2-N4-C5-C6 -80°; C9-C10-C11-C12 -23° | 0.070
4: C1-C2-N4-C5 16°; C2-N4-C5-C6 -145°; C9-C10-C11-C12 -43° | 0.133
5: C1-C2-N4-C5 18°; C2-N4-C5-C6 -153°; C9-C10-C11-C12 -31° | 0.146